Bonds broken and formed (calculated, gas phase, 298.15 K, bond dissociation enthalpies in kcal/mol, ±0.6 kcal/mol):

COc1[nH]c(N)cc1C(F)F + CCl (chloromethane) → C (methane) + COc1[nH]c(N)c(Cl)c1C(F)F; broken H-C in COc1[nH]c(N)cc1C(F)F 118.2, C-Cl in CCl (chloromethane) 83.6; formed H-C in C (methane) 104.7, C-Cl in COc1[nH]c(N)c(Cl)c1C(F)F 101.1; ΔH 201.8 - 205.8 = -4.0 kcal/mol